## Computed effects of one substituent (isolated molecules, 298.15 K, ±0.5 kcal/mol)

### Bond dissociation enthalpy

| substituent | molecule | product | bond dissociation enthalpy (kcal/mol) |
| --- | --- | --- | --- |
| vinyl | C=CCNCS | C=C[CH]NCS + [H] | 78.5 |
| nitro | O=[N+]([O-])CNCS | O=[N+]([O-])[CH]NCS + [H] | 85.0 |
| mercapto | SCNCS | S[CH]NCS + [H] | 89.4 |
| methylsulfonyl | CS(=O)(=O)CNCS | CS(=O)(=O)[CH]NCS + [H] | 90.5 |
| amino | NCNCS | N[CH]NCS + [H] | 91.3 |
| isopropyl | CC(C)CNCS | CC(C)[CH]NCS + [H] | 92.3 |
| bromo | SCNCBr | SCN[CH]Br + [H] | 96.9 |
| fluoro | FCNCS | F[CH]NCS + [H] | 99.8 |

| substituent | molecule | product | bond dissociation enthalpy (kcal/mol) |
| --- | --- | --- | --- |
| carboxy | CP(C)COCOCC(=O)O | [CH2]P(C)C + [O]COCC(=O)O | 78.0 |
| fluoro | CP(C)COCOCF | [CH2]P(C)C + [O]COCF | 78.5 |
| H | COCOCP(C)C | COC[O] + [CH2]P(C)C | 78.7 |
| 4-pyridyl | CP(C)COCOCc1ccncc1 | [CH2]P(C)C + [O]COCc1ccncc1 | 78.8 |
| trifluoromethyl | CP(C)COCOCC(F)(F)F | [CH2]P(C)C + [O]COCC(F)(F)F | 78.9 |
| hydroxymethyl | CP(C)COCOCCO | [CH2]P(C)C + [O]COCCO | 79.0 |

### Proton affinity

| substituent | molecule | product | proton affinity (kcal/mol) |
| --- | --- | --- | --- |
| isopropyl | CC(C)C(C)OS(C)(=O)=O | CC(C)C(C)OS(C)(=O)=[OH+] | 195.2 |
| cyclobutyl | CC(OS(C)(=O)=O)C1CCC1 | CC(OS(C)(=O)=[OH+])C1CCC1 | 195.8 |
| formyl | CC(C=O)OS(C)(=O)=O | CC(C=O)OS(C)(=O)=[OH+] | 197.5 |
| isopropenyl | C=C(C)C(C)OS(C)(=O)=O | C=C(C)C(C)OS(C)(=O)=[OH+] | 197.6 |
| carboxy | CC(OS(C)(=O)=O)C(=O)O | CC(OS(C)(=O)=[OH+])C(=O)O | 198.8 |
| 2-furyl | CC(OS(C)(=O)=O)c1ccco1 | CC(OS(C)(=O)=[OH+])c1ccco1 | 198.9 |
| propargyl | C#CCC(C)OS(C)(=O)=O | C#CCC(C)OS(C)(=O)=[OH+] | 199.2 |
| allyl | C=CCC(C)OS(C)(=O)=O | C=CCC(C)OS(C)(=O)=[OH+] | 200.7 |